## Calculated geometry of C[Si](C)(C)C(=O)/C=C/[C@@H](O)c1cccs1, C11H16O2SSi (gas phase, Å, at the energy minimum)

31
C[Si](C)(C)C(=O)/C=C/[C@@H](O)c1cccs1
C 2.1742 0.3964 1.1914
Si 1.6709 -1.3982 1.3405
C 0.4611 -1.6379 2.7450
C 3.1659 -2.4734 1.5843
C 0.8930 -1.9907 -0.3260
O 1.4773 -2.8794 -0.9392
C -0.3497 -1.4311 -0.9040
C -1.0365 -0.4381 -0.3324
C -2.2613 0.1885 -0.9226
O -3.2384 0.2056 0.1110
C -1.9629 1.5668 -1.4345
C -1.9196 1.9825 -2.7365
C -1.5506 3.3494 -2.8674
C -1.3225 3.9410 -1.6586
S -1.5537 2.8496 -0.3598
H 2.6896 0.7164 2.0989
H 1.3239 1.0613 1.0381
H 2.8596 0.5343 0.3541
H -0.4158 -0.9962 2.6644
H 0.9518 -1.4151 3.6944
H 0.1150 -2.6714 2.7854
H 3.6783 -2.2176 2.5130
H 2.8843 -3.5253 1.6240
H 3.8664 -2.3529 0.7586
H -0.6708 -1.8714 -1.8430
H -0.7129 -0.0045 0.6074
H -2.5997 -0.4135 -1.7717
H -3.9638 0.7656 -0.1774
H -2.1393 1.3284 -3.5672
H -1.4665 3.8683 -3.8093
H -1.0472 4.9628 -1.4606

Rotational constants (GHz): 0.835, 0.237, 0.229